**Calculated bond dissociation enthalpy by substituent (isolated molecules, 298.15 K, from a machine-learned potential, ±0.5 kcal/mol)**

substituent: molecule; product; bond dissociation enthalpy (kcal/mol)
- ethyl: CCC(O)CC(F)(F)F; CC[CH]O + [CH2]C(F)(F)F; 90.1
- propargyl: C#CCC(O)CC(F)(F)F; C#CC[CH]O + [CH2]C(F)(F)F; 89.8
- H: OCCC(F)(F)F; [CH2]O + [CH2]C(F)(F)F; 89.7
- methylsulfonyl: CS(=O)(=O)C(O)CC(F)(F)F; CS(=O)(=O)[CH]O + [CH2]C(F)(F)F; 85.9
- hydroxymethyl: OCC(O)CC(F)(F)F; O[CH]CO + [CH2]C(F)(F)F; 88.8
- dimethylamino: CN(C)C(O)CC(F)(F)F; CN(C)[CH]O + [CH2]C(F)(F)F; 86.9
- hydroxy: OC(O)CC(F)(F)F; O[CH]O + [CH2]C(F)(F)F; 92.1
- aminomethyl: NCC(O)CC(F)(F)F; NC[CH]O + [CH2]C(F)(F)F; 88.0
- methylthio: CSC(O)CC(F)(F)F; CS[CH]O + [CH2]C(F)(F)F; 85.0